Computed conformers (gas phase, atoms numbered as in the SMILES, hydrogens last, from a machine-learned potential, ±0.4 kJ/mol)

CC(C)(CN[C@H]1C[C@H](/C=N\O)CCS1)OB(O)c1nnns1

| conformer | shape | energy above the lowest (kJ/mol) |
| --- | --- | --- |
| 1 | C1-C2-C4-N5 177°; C2-C4-N5-C6 179°; C4-N5-C6-C7 164°; C7-C8-C9-N10 153°; C9-N10-O11-H37 -178°; N5 on C6 axial; C9 on C8 equatorial | 0.00 |
| 2 | C1-C2-C4-N5 74°; C2-C4-N5-C6 177°; C4-N5-C6-C7 168°; C7-C8-C9-N10 -61°; C9-N10-O11-H37 -179°; N5 on C6 axial; C9 on C8 equatorial | 4.49 |
| 3 | C1-C2-C4-N5 53°; C2-C4-N5-C6 126°; C4-N5-C6-C7 -67°; C7-C8-C9-N10 77°; C9-N10-O11-H37 177°; N5 on C6 equatorial; C9 on C8 axial | 7.50 |

CC(C)(CN[C@H]1C[C@@H](/C=N/O)CCS1)OB(O)c1nnns1

| conformer | shape | energy above the lowest (kJ/mol) |
| --- | --- | --- |
| 1 | C1-C2-C4-N5 57°; C2-C4-N5-C6 167°; C4-N5-C6-C7 67°; C7-C8-C9-N10 -92°; C9-N10-O11-H37 176°; N5 on C6 axial; C9 on C8 axial | 0.00 |
| 2 | C1-C2-C4-N5 59°; C2-C4-N5-C6 160°; C4-N5-C6-C7 171°; C7-C8-C9-N10 138°; C9-N10-O11-H37 -3°; N5 on C6 axial; C9 on C8 axial | 9.14 |
| 3 | C1-C2-C4-N5 -179°; C2-C4-N5-C6 -77°; C4-N5-C6-C7 172°; C7-C8-C9-N10 -116°; C9-N10-O11-H37 -180°; N5 on C6 equatorial; C9 on C8 equatorial | 14.70 |
| 4 | C1-C2-C4-N5 61°; C2-C4-N5-C6 -91°; C4-N5-C6-C7 151°; C7-C8-C9-N10 -125°; C9-N10-O11-H37 -179° | 25.25 |
| 5 | C1-C2-C4-N5 -178°; C2-C4-N5-C6 -177°; C4-N5-C6-C7 -46°; C7-C8-C9-N10 -111°; C9-N10-O11-H37 179° | 35.06 |

CC(C)(CN[C@H]1C[C@@H](/C=N\O)CCS1)OB(O)c1nnns1

| conformer | shape | energy above the lowest (kJ/mol) |
| --- | --- | --- |
| 1 | C1-C2-C4-N5 176°; C2-C4-N5-C6 178°; C4-N5-C6-C7 73°; C7-C8-C9-N10 63°; C9-N10-O11-H37 180°; N5 on C6 equatorial; C9 on C8 equatorial | 0.00 |
| 2 | C1-C2-C4-N5 177°; C2-C4-N5-C6 174°; C4-N5-C6-C7 163°; C7-C8-C9-N10 -157°; C9-N10-O11-H37 178° | 6.05 |

CC(C)(CNN)[C@]1(F)CCNC[C@H]1N

| conformer | shape | energy above the lowest (kJ/mol) |
| --- | --- | --- |
| 1 | C1-C2-C4-N5 67°; C2-C4-N5-N6 -178°; C4-N5-N6-H24 85°; C1-C2-C7-F8 -162°; C12-C13-N14-H34 64°; C2 on C7 equatorial; F8 on C7 axial; N14 on C13 equatorial | 0.00 |
| 2 | C1-C2-C4-N5 172°; C2-C4-N5-N6 166°; C4-N5-N6-H24 -32°; C1-C2-C7-F8 177°; C12-C13-N14-H34 -28°; C2 on C7 equatorial; F8 on C7 axial; N14 on C13 equatorial | 0.77 |
| 3 | C1-C2-C4-N5 67°; C2-C4-N5-N6 98°; C4-N5-N6-H24 26°; C1-C2-C7-F8 80°; C12-C13-N14-H34 61°; C2 on C7 equatorial; F8 on C7 axial; N14 on C13 equatorial | 3.85 |
| 4 | C1-C2-C4-N5 -177°; C2-C4-N5-N6 163°; C4-N5-N6-H24 157°; C1-C2-C7-F8 68°; C12-C13-N14-H34 -51°; C2 on C7 equatorial; F8 on C7 axial; N14 on C13 equatorial | 4.14 |
| 5 | C1-C2-C4-N5 -49°; C2-C4-N5-N6 -92°; C4-N5-N6-H24 156°; C1-C2-C7-F8 78°; C12-C13-N14-H34 -47°; C2 on C7 equatorial; F8 on C7 axial; N14 on C13 equatorial | 11.04 |

CC(C)(CNN)[C@]1(F)CCNC[C@@H]1N

| conformer | shape | energy above the lowest (kJ/mol) |
| --- | --- | --- |
| 1 | C1-C2-C4-N5 58°; C2-C4-N5-N6 -176°; C4-N5-N6-H24 -32°; C1-C2-C7-F8 -72°; C12-C13-N14-H34 79°; C2 on C7 equatorial; F8 on C7 axial; N14 on C13 axial | 0.00 |
| 2 | C1-C2-C4-N5 153°; C2-C4-N5-N6 169°; C4-N5-N6-H24 157°; C1-C2-C7-F8 43°; C12-C13-N14-H34 65°; C2 on C7 equatorial; F8 on C7 axial; N14 on C13 axial; hydrogen bond N5-H···N14 2.13 Å | 3.34 |
| 3 | C1-C2-C4-N5 -55°; C2-C4-N5-N6 85°; C4-N5-N6-H24 148°; C1-C2-C7-F8 -80°; C12-C13-N14-H34 81°; C2 on C7 equatorial; F8 on C7 axial; N14 on C13 axial; hydrogen bond N5-H···N14 2.01 Å | 3.79 |
| 4 | C1-C2-C4-N5 160°; C2-C4-N5-N6 -173°; C4-N5-N6-H24 -85°; C1-C2-C7-F8 161°; C12-C13-N14-H34 -51°; C2 on C7 equatorial; F8 on C7 axial; N14 on C13 axial | 9.10 |
| 5 | C1-C2-C4-N5 42°; C2-C4-N5-N6 -180°; C4-N5-N6-H24 -82°; C1-C2-C7-F8 -75°; C12-C13-N14-H34 50°; C2 on C7 equatorial; F8 on C7 axial; N14 on C13 axial | 10.98 |

CC(C)(CNN)C[C@](C)(CC(=O)O)[C@H]1CCc2[nH]ccc2C1

| conformer | shape | energy above the lowest (kJ/mol) |
| --- | --- | --- |
| 1 | C1-C2-C4-N5 60°; C2-C4-N5-N6 177°; C4-N5-N6-H32 -30°; C1-C2-C7-C8 -161°; C2-C7-C8-C9 -174° | 0.00 |
| 2 | C1-C2-C4-N5 -56°; C2-C4-N5-N6 179°; C4-N5-N6-H32 81°; C1-C2-C7-C8 -160°; C2-C7-C8-C9 70° | 1.79 |
| 3 | C1-C2-C4-N5 61°; C2-C4-N5-N6 -177°; C4-N5-N6-H32 31°; C1-C2-C7-C8 73°; C2-C7-C8-C9 -46° | 4.12 |
| 4 | C1-C2-C4-N5 54°; C2-C4-N5-N6 172°; C4-N5-N6-H32 -158°; C1-C2-C7-C8 -83°; C2-C7-C8-C9 49° | 6.61 |
| 5 | C1-C2-C4-N5 -178°; C2-C4-N5-N6 -177°; C4-N5-N6-H32 31°; C1-C2-C7-C8 50°; C2-C7-C8-C9 52° | 9.49 |